## Computed conformers (gas phase, atoms numbered as in the SMILES, hydrogens last, ±0.004 eV)

### CC(=O)Nc1ccc2ccnnc2n1

conformer	shape	ΔE (eV)
1	C1-C2-N4-C5 179°; C2-N4-C5-C6 0°	0.000
2	C1-C2-N4-C5 1°; C2-N4-C5-C6 179°	0.125
3	C1-C2-N4-C5 1°; C2-N4-C5-C6 -1°	0.257

### CC(=O)Nc1ccc2cnc(O)nc2c1

conformer	shape	ΔE (eV)
1	C1-C2-N4-C5 178°; C2-N4-C5-C6 1°; N10-C11-O12-H23 180°	0.000
2	C1-C2-N4-C5 178°; C2-N4-C5-C6 1°; N10-C11-O12-H23 0°	0.002
3	C1-C2-N4-C5 178°; C2-N4-C5-C6 -180°; N10-C11-O12-H23 -180°	0.009
4	C1-C2-N4-C5 178°; C2-N4-C5-C6 -178°; N10-C11-O12-H23 0°	0.036
5	C1-C2-N4-C5 0°; C2-N4-C5-C6 -180°; N10-C11-O12-H23 180°	0.134

### CC(=O)Nc1ccc2nc(C(=O)Nc3cccnn3)ccc2c1

conformer	shape	ΔE (eV)
1	C1-C2-N4-C5 178°; C2-N4-C5-C6 -179°; N9-C10-C11-O12 180°; C10-C11-N13-C14 180°; C11-N13-C14-C15 0°	0.000
2	C1-C2-N4-C5 -178°; C2-N4-C5-C6 -2°; N9-C10-C11-O12 -179°; C10-C11-N13-C14 -180°; C11-N13-C14-C15 0°	0.052
3	C1-C2-N4-C5 4°; C2-N4-C5-C6 -50°; N9-C10-C11-O12 -179°; C10-C11-N13-C14 179°; C11-N13-C14-C15 1°	0.166

### CC(=O)Nc1ccc2nnccc2c1

conformer	shape	ΔE (eV)
1	C1-C2-N4-C5 178°; C2-N4-C5-C6 -179°	0.000
2	C1-C2-N4-C5 178°; C2-N4-C5-C6 2°	0.057
3	C1-C2-N4-C5 0°; C2-N4-C5-C6 180°	0.180
4	C1-C2-N4-C5 1°; C2-N4-C5-C6 -2°	0.224